Bonds broken and formed (calculated, isolated molecules, 298.15 K, bond dissociation enthalpies in kJ/mol, from a machine-learned potential, ±2 kJ/mol)

CC(C)(C)C(C)(C)CN + chloromethane (CCl) → ethylamine (CCN) + CC(C)(C)C(C)(C)Cl: ΔH -28 kJ/mol
  broken: C-C in CC(C)(C)C(C)(C)CN 319, C-Cl in chloromethane (CCl) 350
  formed: C-C in ethylamine (CCN) 345, C-Cl in CC(C)(C)C(C)(C)Cl 352